Calculated enthalpies of isomers (isolated molecules, 298.15 K, machine-learned potential, ±0.5 kcal/mol)

C12H19OP:

isomer,relative enthalpy (kcal/mol)
Cc1ccc(C[C@H](CO)P(C)C)cc1,0.0
CP(C)[C@@H]1CC[C@@H](c2ccco2)CC1,7.5
COc1ccc(CCCP(C)C)cc1,8.4

C16H19F3N2O:

isomer,relative enthalpy (kcal/mol)
C#C[C@H]1CC[C@H](NCc2cccc(OC(F)(F)F)c2)CCN1,0.0
C#C[C@H]1CC[C@@H](NCc2cccc(OC(F)(F)F)c2)CCN1,0.8